Conformers, computed (isolated molecules, atoms numbered as in the SMILES, hydrogens last, machine-learned potential, ±0.1 kcal/mol)

Nc1ccc([C@@H]2C(=O)OC[C@H]2CF)cc1:

conformer  shape                                                       energy above the lowest (kcal/mol)
1          H16-N1-C2-C3 -157°; C4-C5-C6-C7 42°; C10-C11-C12-F13 60°    0.00
2          H16-N1-C2-C3 26°; C4-C5-C6-C7 47°; C10-C11-C12-F13 -62°     0.77
3          H16-N1-C2-C3 -156°; C4-C5-C6-C7 16°; C10-C11-C12-F13 176°   1.27
4          H16-N1-C2-C3 -157°; C4-C5-C6-C7 102°; C10-C11-C12-F13 -64°  1.48
5          H16-N1-C2-C3 -26°; C4-C5-C6-C7 104°; C10-C11-C12-F13 176°   2.13

C=C(C)C(=C=O)CC(=O)O:

conformer  shape                                                                       energy above the lowest (kcal/mol)
1          C1-C2-C4-C5 -178°; C2-C4-C7-C8 -67°; C4-C7-C8-O9 130°; C7-C8-O10-H18 -179°  0.00
2          C1-C2-C4-C5 179°; C2-C4-C7-C8 71°; C4-C7-C8-O9 32°; C7-C8-O10-H18 -177°     0.17
3          C1-C2-C4-C5 179°; C2-C4-C7-C8 -177°; C4-C7-C8-O9 137°; C7-C8-O10-H18 -180°  1.46
4          C1-C2-C4-C5 31°; C2-C4-C7-C8 65°; C4-C7-C8-O9 -101°; C7-C8-O10-H18 -177°    2.74

18
C=C(C)C(=C=O)CC(=O)O conformer 1, 0.00 kcal/mol
C -0.39 -1.54 -0.89
C 0.53 -0.95 -0.12
C 1.96 -1.40 -0.10
C 0.18 0.18 0.76
C 1.11 0.75 1.49
O 1.93 1.27 2.14
C -1.22 0.73 0.83
C -1.66 1.41 -0.45
O -2.70 1.19 -1.02
O -0.78 2.33 -0.87
H -1.43 -1.22 -0.92
H -0.11 -2.36 -1.53
H 2.10 -2.23 -0.78
H 2.26 -1.71 0.90
H 2.62 -0.59 -0.41
H -1.94 -0.06 1.04
H -1.30 1.47 1.62
H -1.15 2.72 -1.67

18
C=C(C)C(=C=O)CC(=O)O conformer 2, 0.17 kcal/mol
C 1.60 0.13 -0.76
C 0.30 0.22 -1.06
C -0.18 0.93 -2.29
C -0.72 -0.36 -0.19
C -2.00 -0.24 -0.51
O -3.13 -0.15 -0.78
C -0.37 -1.05 1.10
C 0.09 -0.07 2.16
O -0.30 1.06 2.29
O 0.97 -0.65 3.01
H 1.97 -0.37 0.13
H 2.34 0.56 -1.41
H -0.78 0.27 -2.92
H 0.66 1.29 -2.88
H -0.80 1.78 -2.02
H -1.24 -1.57 1.52
H 0.40 -1.79 0.94
H 1.18 0.02 3.67

18
C=C(C)C(=C=O)CC(=O)O conformer 3, 1.46 kcal/mol
C -2.21 0.36 0.02
C -1.16 -0.16 -0.64
C -1.34 -0.88 -1.94
C 0.20 -0.05 -0.11
C 1.18 -0.61 -0.81
O 2.00 -1.11 -1.47
C 0.46 0.67 1.19
C 1.90 0.79 1.61
O 2.40 1.78 2.06
O 2.57 -0.37 1.46
H -2.10 0.89 0.96
H -3.20 0.27 -0.39
H -0.76 -0.40 -2.73
H -1.00 -1.91 -1.87
H -2.38 -0.88 -2.24
H 0.06 1.68 1.14
H -0.07 0.15 2.00
H 3.47 -0.20 1.76

18
C=C(C)C(=C=O)CC(=O)O conformer 4, 2.74 kcal/mol
C 0.33 0.53 -2.21
C 0.48 0.60 -0.88
C 0.50 1.92 -0.15
C 0.66 -0.60 -0.04
C 1.26 -1.66 -0.56
O 1.82 -2.57 -1.01
C 0.13 -0.69 1.37
C -1.37 -0.64 1.38
O -2.04 0.33 1.65
O -1.92 -1.82 1.02
H 0.28 -0.42 -2.72
H 0.27 1.43 -2.80
H 0.40 2.74 -0.85
H 1.43 2.04 0.41
H -0.32 1.97 0.57
H 0.46 -1.62 1.84
H 0.50 0.15 1.96
H -2.87 -1.69 1.01